## Calculated bond dissociation enthalpies (gas phase, 298.15 K, some bonds left out, from a machine-learned potential, ±0.5 kcal/mol)

### CS(=O)(=O)c1cc(Cl)[nH]n1

{"bond": "C-S", "radicals_formed": "[CH3] (methyl radical) + O=[S](=O)c1cc(Cl)[nH]n1", "bond_dissociation_enthalpy_kcal_per_mol": 75.1}
{"bond": "C-S", "radicals_formed": "C[S](=O)=O + Clc1c[c]n[nH]1", "bond_dissociation_enthalpy_kcal_per_mol": 83.4}
{"bond": "C-Cl", "radicals_formed": "CS(=O)(=O)c1c[c][nH]n1 + [Cl] (chlorine atom)", "bond_dissociation_enthalpy_kcal_per_mol": 99.8}
{"bond": "C-H", "radicals_formed": "[CH2]S(=O)(=O)c1cc(Cl)[nH]n1 + [H] (hydrogen atom)", "bond_dissociation_enthalpy_kcal_per_mol": 105.1}
{"bond": "C-H", "radicals_formed": "CS(=O)(=O)c1[c]c(Cl)[nH]n1 + [H] (hydrogen atom)", "bond_dissociation_enthalpy_kcal_per_mol": 123.6}
{"bond": "N-H", "radicals_formed": "CS(=O)(=O)C1=N[N]C(Cl)=C1 + [H] (hydrogen atom)", "bond_dissociation_enthalpy_kcal_per_mol": 105.8}

### C=COCC(=C)C(F)F

{"bond": "C-O", "radicals_formed": "[CH]=C (vinyl radical) + C=C(C[O])C(F)F", "bond_dissociation_enthalpy_kcal_per_mol": 100.3}
{"bond": "C-O", "radicals_formed": "C=C[O] + [CH2]C(=C)C(F)F", "bond_dissociation_enthalpy_kcal_per_mol": 52.1}
{"bond": "C-C", "radicals_formed": "[CH2]OC=C + C=[C]C(F)F", "bond_dissociation_enthalpy_kcal_per_mol": 100.4}
{"bond": "C-C", "radicals_formed": "C=[C]COC=C + F[CH]F", "bond_dissociation_enthalpy_kcal_per_mol": 103.6}
{"bond": "C-F", "radicals_formed": "C=COCC(=C)[CH]F + [F] (fluorine atom)", "bond_dissociation_enthalpy_kcal_per_mol": 106.7}
{"bond": "C-H", "radicals_formed": "[CH]=COCC(=C)C(F)F + [H] (hydrogen atom)", "bond_dissociation_enthalpy_kcal_per_mol": 112.7}
{"bond": "C-H", "radicals_formed": "C=[C]OCC(=C)C(F)F + [H] (hydrogen atom)", "bond_dissociation_enthalpy_kcal_per_mol": 110.0}
{"bond": "C-H", "radicals_formed": "C=CO[CH]C(=C)C(F)F + [H] (hydrogen atom)", "bond_dissociation_enthalpy_kcal_per_mol": 84.1}
{"bond": "C-H", "radicals_formed": "[CH]=C(COC=C)C(F)F + [H] (hydrogen atom)", "bond_dissociation_enthalpy_kcal_per_mol": 112.6}
{"bond": "C-H", "radicals_formed": "C=COCC(=C)[C](F)F + [H] (hydrogen atom)", "bond_dissociation_enthalpy_kcal_per_mol": 92.3}

### COC(=O)C(=O)C=CCO

{"bond": "C-O", "radicals_formed": "C[O] (methoxy radical) + O=[C]C(=O)C=CCO", "bond_dissociation_enthalpy_kcal_per_mol": 96.3}
{"bond": "C-C", "radicals_formed": "CO[C]=O + O=[C]C=CCO", "bond_dissociation_enthalpy_kcal_per_mol": 79.7}
{"bond": "C-C", "radicals_formed": "COC(=O)[C]=O + [CH]=CCO", "bond_dissociation_enthalpy_kcal_per_mol": 97.8}
{"bond": "C-C", "radicals_formed": "[CH]=CC(=O)C(=O)OC + [CH2]O", "bond_dissociation_enthalpy_kcal_per_mol": 98.9}
{"bond": "C-O", "radicals_formed": "[CH2]C=CC(=O)C(=O)OC + [OH] (hydroxyl radical)", "bond_dissociation_enthalpy_kcal_per_mol": 76.9}
{"bond": "C-H", "radicals_formed": "[CH2]OC(=O)C(=O)C=CCO + [H] (hydrogen atom)", "bond_dissociation_enthalpy_kcal_per_mol": 99.4}
{"bond": "C-H", "radicals_formed": "COC(=O)C(=O)[C]=CCO + [H] (hydrogen atom)", "bond_dissociation_enthalpy_kcal_per_mol": 110.8}
{"bond": "C-H", "radicals_formed": "COC(=O)C(=O)C=[C]CO + [H] (hydrogen atom)", "bond_dissociation_enthalpy_kcal_per_mol": 107.3}
{"bond": "C-H", "radicals_formed": "COC(=O)C(=O)C=C[CH]O + [H] (hydrogen atom)", "bond_dissociation_enthalpy_kcal_per_mol": 66.0}
{"bond": "O-H", "radicals_formed": "COC(=O)C(=O)C=CC[O] + [H] (hydrogen atom)", "bond_dissociation_enthalpy_kcal_per_mol": 105.8}

### Sc1cnc(Cl)nc1

{"bond": "C-S", "radicals_formed": "[SH] (sulfanyl radical) + Clc1nc[c]cn1", "bond_dissociation_enthalpy_kcal_per_mol": 88.8}
{"bond": "C-Cl", "radicals_formed": "Sc1cn[c]nc1 + [Cl] (chlorine atom)", "bond_dissociation_enthalpy_kcal_per_mol": 93.6}
{"bond": "S-H", "radicals_formed": "[S]c1cnc(Cl)nc1 + [H] (hydrogen atom)", "bond_dissociation_enthalpy_kcal_per_mol": 80.6}
{"bond": "C-H", "radicals_formed": "Sc1[c]nc(Cl)nc1 + [H] (hydrogen atom)", "bond_dissociation_enthalpy_kcal_per_mol": 107.2}